Conformers, computed (gas phase, atoms numbered as in the SMILES, hydrogens last, machine-learned potential, ±0.1 kcal/mol):

CO[C@@H](C=O)/C=C/CN

conformer,shape,ΔE (kcal/mol)
1,C1-O2-C3-C4 159°; O2-C3-C4-O5 -158°; O2-C3-C6-C7 -12°; C6-C7-C8-N9 2°; C7-C8-N9-H19 -59°,0.00
2,C1-O2-C3-C4 72°; O2-C3-C4-O5 -146°; O2-C3-C6-C7 -5°; C6-C7-C8-N9 -4°; C7-C8-N9-H19 173°,0.01
3,C1-O2-C3-C4 160°; O2-C3-C4-O5 -159°; O2-C3-C6-C7 -11°; C6-C7-C8-N9 126°; C7-C8-N9-H19 -67°,0.19
4,C1-O2-C3-C4 170°; O2-C3-C4-O5 161°; O2-C3-C6-C7 123°; C6-C7-C8-N9 -4°; C7-C8-N9-H19 176°,0.19
5,C1-O2-C3-C4 71°; O2-C3-C4-O5 6°; O2-C3-C6-C7 134°; C6-C7-C8-N9 123°; C7-C8-N9-H19 -68°,0.81

CO[C@@H](C=O)/C=C\CN

conformer,shape,ΔE (kcal/mol)
1,C1-O2-C3-C4 169°; O2-C3-C4-O5 -172°; O2-C3-C6-C7 149°; C6-C7-C8-N9 95°; C7-C8-N9-H19 61°,0.00
2,C1-O2-C3-C4 169°; O2-C3-C4-O5 -173°; O2-C3-C6-C7 152°; C6-C7-C8-N9 103°; C7-C8-N9-H19 175°,0.09
3,C1-O2-C3-C4 167°; O2-C3-C4-O5 -175°; O2-C3-C6-C7 153°; C6-C7-C8-N9 6°; C7-C8-N9-H19 65°; hydrogen bond N9-H···O5 2.19 Å,0.24
4,C1-O2-C3-C4 169°; O2-C3-C4-O5 -168°; O2-C3-C6-C7 156°; C6-C7-C8-N9 -137°; C7-C8-N9-H19 -173°,0.93
5,C1-O2-C3-C4 71°; O2-C3-C4-O5 7°; O2-C3-C6-C7 139°; C6-C7-C8-N9 68°; C7-C8-N9-H19 176°,1.70

CO[C@@H](C=O)/C=C\CO

conformer,shape,ΔE (kcal/mol)
1,C1-O2-C3-C4 167°; O2-C3-C4-O5 -172°; O2-C3-C6-C7 159°; C6-C7-C8-O9 4°; C7-C8-O9-H19 62°; hydrogen bond O9-H···O5 1.93 Å,0.00
2,C1-O2-C3-C4 169°; O2-C3-C4-O5 179°; O2-C3-C6-C7 156°; C6-C7-C8-O9 96°; C7-C8-O9-H19 -61°; hydrogen bond O9-H···O5 2.04 Å,0.56
3,C1-O2-C3-C4 76°; O2-C3-C4-O5 -168°; O2-C3-C6-C7 154°; C6-C7-C8-O9 93°; C7-C8-O9-H19 -65°; hydrogen bond O9-H···O5 2.03 Å,1.59
4,C1-O2-C3-C4 70°; O2-C3-C4-O5 -136°; O2-C3-C6-C7 -41°; C6-C7-C8-O9 -20°; C7-C8-O9-H19 58°; hydrogen bond O9-H···O2 1.82 Å,2.65
5,C1-O2-C3-C4 71°; O2-C3-C4-O5 6°; O2-C3-C6-C7 -46°; C6-C7-C8-O9 87°; C7-C8-O9-H19 -66°; hydrogen bond O9-H···O2 2.10 Å,3.12

CO[C@@H](C=O)/C=C\O

conformer,shape,ΔE (kcal/mol)
1,C1-O2-C3-C4 71°; O2-C3-C4-O5 -144°; O2-C3-C6-C7 -10°; C6-C7-O8-H16 2°; hydrogen bond O8-H···O2 1.84 Å,0.00
2,C1-O2-C3-C4 166°; O2-C3-C4-O5 -144°; O2-C3-C6-C7 -28°; C6-C7-O8-H16 3°; hydrogen bond O8-H···O2 1.89 Å,0.05
3,C1-O2-C3-C4 166°; O2-C3-C4-O5 -163°; O2-C3-C6-C7 174°; C6-C7-O8-H16 22°; hydrogen bond O8-H···O5 1.89 Å,0.34
4,C1-O2-C3-C4 74°; O2-C3-C4-O5 -160°; O2-C3-C6-C7 174°; C6-C7-O8-H16 18°; hydrogen bond O8-H···O5 1.91 Å,0.46
5,C1-O2-C3-C4 -66°; O2-C3-C4-O5 151°; O2-C3-C6-C7 38°; C6-C7-O8-H16 -7°; hydrogen bond O8-H···O2 1.96 Å,1.06